Calculated positions (Å), relaxed molecules. Atoms in no particular order

atom x y z
H1 0.243 -3.398 0.187
H2 1.533 -2.052 -1.492
C3 -0.172 3.185 -0.035
H4 -0.319 3.444 1.010
H5 1.496 -0.668 -0.394
O6 -0.970 2.046 -0.380
C7 0.963 -1.566 -0.702
S8 -0.603 -1.132 -1.494
C9 -0.664 0.932 0.294
H10 -0.514 3.984 -0.681
H11 0.880 2.973 -0.207
H12 0.298 -2.012 1.304
O13 0.185 0.872 1.150
C14 -1.468 -0.248 -0.168
Cl15 2.391 -3.025 1.067
C16 0.788 -2.503 0.470
H17 -1.659 -0.904 0.677
H18 -2.408 0.072 -0.609

Bonds of each atom but hydrogen, with their lengths:
C3: H4 1.087, O6 1.433, H10 1.083, H11 1.087
O6: C3 1.433, C9 1.338
C7: H2 1.089, H5 1.089, S8 1.808, C16 1.511
S8: C7 1.808, C14 1.813
C9: O6 1.338, O13 1.207, C14 1.501
O13: C9 1.207
C14: S8 1.813, C9 1.501, H17 1.087, H18 1.086
Cl15: C16 1.788
C16: H1 1.085, C7 1.511, H12 1.085, Cl15 1.788

Double bond: C9=O13

SMILES: COC(=O)CSCCCl

Atoms in the order of the SMILES: C3, O6, C9, O13, C14, S8, C7, C16, Cl15


atom x y z
Cl1 2.165 0.263 -3.081
C2 1.181 0.968 -0.688
H3 1.005 -2.185 -2.193
O4 -2.042 -0.758 3.402
C5 -1.280 -0.370 2.539
H6 0.343 -1.661 -0.534
C7 -1.733 0.180 1.264
H8 -0.190 -0.421 2.688
H9 0.717 1.815 -1.201
C10 0.862 -1.417 -1.449
O11 0.444 0.624 0.471
C12 1.314 -0.185 -1.639
C13 -0.896 0.621 0.313
H14 -2.796 0.232 1.086
H15 2.167 1.281 -0.348
H16 -1.260 1.013 -0.632

Bonds of each atom but hydrogen, with their lengths:
Cl1: C12 1.733
C2: H9 1.094, O11 1.416, C12 1.500, H15 1.089
O4: C5 1.215
C5: O4 1.215, C7 1.461, H8 1.101
C7: C5 1.461, C13 1.341, H14 1.079
C10: H3 1.079, H6 1.080, C12 1.326
O11: C2 1.416, C13 1.349
C12: Cl1 1.733, C2 1.500, C10 1.326
C13: C7 1.341, O11 1.349, H16 1.086

Double bonds: O4=C5, C7=C13, C10=C12

SMILES: C=C(Cl)CO/C=C\C=O

Atoms in the order of the SMILES: C10, C12, Cl1, C2, O11, C13, C7, C5, O4